Computed geometry (gas phase, Å, at the energy minimum):

C=CO[C@@H](C=C)CCO, C7H12O2:

21
C7H12O2
H -0.894 0.513 -0.376
H -1.510 0.794 2.034
C -0.943 -0.088 2.354
O 0.233 0.292 3.042
C -0.152 -0.231 -0.065
C 1.499 1.459 -0.447
H 0.046 -1.756 1.437
H 0.847 0.609 2.374
H -1.593 -1.480 0.851
C -0.621 -1.287 -2.278
O 1.035 0.460 0.352
H 2.378 1.905 -0.005
C -0.670 -0.982 1.153
C 0.144 -1.169 -1.195
H 1.495 2.714 -2.092
H -0.407 -2.016 -3.045
H -1.486 -0.653 -2.423
H -1.554 -0.626 3.077
C 0.998 1.891 -1.604
H 0.142 1.453 -2.087
H 1.013 -1.803 -1.059

Rotational constants (GHz): 2.125, 1.197, 0.841

C[Si](C)(C)C[C@@H](O)C#N, C6H13NOSi:

22
C6H13NOSi
N 2.202 3.603 -1.505
H 0.830 -1.106 2.657
H -2.704 -1.298 0.300
C 1.676 2.583 -1.356
H 0.105 1.374 -2.913
C -2.154 -0.380 0.086
H -0.033 -2.871 -0.277
H -2.622 0.426 0.654
C -0.211 -0.960 2.365
H 1.505 -2.017 -0.229
H -0.620 -0.156 2.979
H 1.731 0.507 -1.470
C 1.007 1.276 -1.183
H -0.038 1.901 0.575
H 1.471 1.063 0.886
C 0.577 1.057 0.258
H 0.355 -1.703 -1.536
O -0.146 1.200 -2.003
H -2.261 -0.151 -0.973
C 0.445 -1.910 -0.469
Si -0.359 -0.563 0.546
H -0.756 -1.872 2.610

Rotational constants (GHz): 2.333, 0.729, 0.684

C#C[C@@]12NC[C@@H](C(=O)COC)[C@@H]([Si](C)(C)CP(C)C)[C@@H]1COCS2, C17H30NO3PSSi:

54
C17H30NO3PSSi
H 2.058 -0.862 -2.683
H 1.740 1.887 -4.766
C 1.544 -0.007 -3.117
H 0.804 2.031 5.156
H -2.394 2.208 -2.578
C -1.316 0.886 -5.455
C -0.142 1.473 1.295
O 2.432 1.093 -3.002
H 1.473 0.223 -0.658
O -1.137 1.247 1.947
C 1.970 2.188 -3.740
H -2.540 -2.359 0.108
H 2.745 2.949 -3.740
H 0.034 -3.747 -0.719
H -2.279 1.520 -0.123
C -0.564 1.417 -2.950
H -0.376 2.498 3.913
H -2.518 -1.045 -1.076
O 1.259 1.370 3.305
C -1.669 -2.306 3.291
H 1.207 3.318 4.001
N -1.732 1.592 -2.128
H -2.518 -0.674 0.651
P -0.252 -3.142 2.475
H 0.590 2.328 -0.485
C -1.505 1.982 -0.732
H 1.358 -0.213 -4.178
C 0.683 2.366 4.131
C 0.481 -1.705 1.577
C 0.317 -2.806 -1.196
C 0.220 0.212 -2.394
C -0.132 1.555 -0.220
C 1.213 1.694 1.950
H -0.417 -0.632 -2.676
C -0.990 1.132 -4.321
H 1.949 1.074 1.434
H 1.497 2.742 1.771
H -1.617 0.678 -6.452
C 0.888 -3.191 3.917
H 1.866 -3.551 3.601
H 0.467 -0.840 2.244
H -0.118 -2.799 -2.195
H -1.586 3.066 -0.604
Si -0.276 -1.396 -0.115
C 0.394 0.234 -0.848
H -2.455 -2.097 2.568
S 0.495 2.959 -3.016
H 1.000 -2.201 4.364
H 1.532 -1.958 1.393
H -2.079 -2.971 4.051
H -1.363 -1.368 3.758
H 0.498 -3.881 4.665
C -2.141 -1.366 -0.103
H 1.404 -2.807 -1.297

Rotational constants (GHz): 0.307, 0.132, 0.114

C#C[C@@]12NC[C@@H](C(=O)COC)[C@H]([Si](C)(C)CP(C)C)[C@@H]1COCS2, C17H30NO3PSSi:

54
C17H30NO3PSSi
C 0.486 -0.203 -4.536
C -1.878 1.837 -1.680
H -1.202 1.861 -2.542
C -1.710 0.508 -0.938
H -0.644 0.777 2.449
H 0.427 0.437 -1.091
H -2.062 3.899 1.790
C -1.028 3.964 2.136
H 2.433 -1.242 1.089
H -1.339 -1.818 -3.502
C -2.030 -0.643 -1.872
H 1.079 -2.131 -1.476
H 0.844 -3.416 -0.287
C -0.882 1.661 1.860
C -0.254 2.938 -0.255
H 4.002 -2.028 2.916
H -2.477 0.451 -0.164
H 0.840 -4.123 2.004
H -2.905 1.935 -2.037
H 1.593 -0.034 2.053
O -2.889 -1.455 -1.598
H -0.518 -2.852 -1.244
C 0.389 -2.529 -0.731
O -0.623 2.760 2.718
O -0.069 -0.200 -3.239
H 0.570 -1.221 -4.926
H 2.274 3.194 -3.002
H -1.948 1.638 1.614
N -1.625 2.940 -0.755
H 2.036 -4.490 3.241
H 1.476 0.237 -4.462
H -1.310 -2.841 1.945
C -1.477 -1.833 1.562
C 0.754 3.017 -1.328
H 1.013 1.661 0.881
C -0.038 1.659 0.587
C 1.773 -3.785 2.453
H -1.707 -1.198 2.417
H -1.795 3.827 -1.215
H -0.124 0.389 -5.224
H 3.413 -0.812 4.068
Si 0.013 -1.256 0.592
H 2.558 -3.794 1.694
H 3.536 -2.500 4.565
H -2.351 -1.868 0.909
C -1.356 -0.759 -3.230
P 1.560 -2.118 3.200
C -0.309 0.410 -0.282
C 1.555 3.106 -2.224
S 0.028 4.440 0.745
C 1.533 -1.065 1.690
H -0.925 4.750 2.879
H -2.007 -0.240 -3.949
C 3.298 -1.841 3.729

Rotational constants (GHz): 0.217, 0.164, 0.118

C=C(SC)c1cc([C@@H](O)CC[C@@H]2CCN[C@@H](/C=N\O)[C@@H]2C)no1, C16H25N3O3S:

48
C16H25N3O3S
C 0.746 -1.972 1.729
H 2.912 4.125 0.700
H -0.150 1.976 0.668
H -0.454 3.914 -0.965
H 1.721 -0.124 2.038
H -3.105 -4.976 -2.974
S -4.675 -3.718 -0.743
C -0.786 -2.991 -0.146
O 2.364 4.134 3.046
C 0.444 2.016 -1.377
O 1.879 -2.473 1.029
H -0.508 1.613 -1.730
H 0.806 -2.231 2.789
O -2.554 -3.276 1.157
C 0.680 1.579 0.067
C 1.970 2.206 0.622
C -5.443 -4.498 -2.163
C 0.938 4.381 1.372
C 0.433 3.530 -1.491
H -0.016 4.735 1.001
H -0.131 -2.946 -0.996
H 3.318 0.561 0.172
C 0.775 -0.454 1.605
H 1.414 -0.383 -0.448
H 1.737 5.062 -1.105
C -2.978 -3.975 -1.103
H -6.515 -4.397 -2.013
H 4.116 2.102 0.469
C 0.635 0.057 0.178
H 1.229 1.611 -2.020
N -1.555 -2.742 1.965
N 1.686 4.062 -0.967
H -0.321 -0.278 -0.233
H 2.376 4.406 3.966
C -2.480 -4.589 -2.187
H -1.412 -4.716 -2.284
H 0.347 3.837 -2.533
H -5.161 -3.998 -3.087
C -0.518 -2.572 1.183
H -0.027 -0.050 2.226
H 2.005 2.034 1.699
C -2.074 -3.423 -0.092
H 1.942 -3.416 1.191
H 3.292 1.828 -1.062
N 1.111 4.614 2.616
C 1.927 3.735 0.435
H -5.186 -5.554 -2.212
C 3.244 1.635 0.008

Rotational constants (GHz): 0.422, 0.090, 0.085

C=C(SC)c1cc([C@@H](O)CC[C@@H]2CCN[C@@H](/C=N\O)[C@H]2C)no1, C16H25N3O3S:

48
C16H25N3O3S
H 0.695 -0.666 -1.934
H 0.994 1.561 1.073
H 1.864 2.368 3.273
H 0.973 -2.063 0.009
C -0.906 -0.068 -0.659
N -0.163 -0.614 5.506
C 1.626 -2.925 2.399
O -1.431 -1.385 -0.543
N 2.182 0.484 4.090
C 1.594 0.901 1.702
H -1.768 -0.704 -3.504
H 3.181 0.552 3.932
C 1.325 -1.035 0.087
C 1.779 -0.923 3.943
C -1.075 0.578 -6.428
H 0.550 -3.099 2.379
C 1.477 1.358 3.150
H -4.393 2.763 -6.121
H -0.297 -1.772 3.912
S -2.851 0.365 -6.169
C 1.166 -0.557 1.529
H -4.214 3.299 -4.348
H 2.434 -1.504 4.602
H 2.044 -3.357 1.493
C 0.580 -0.201 -0.953
C -3.143 1.576 -4.918
H 3.021 -1.310 2.273
H -2.367 -1.320 -0.336
C -3.963 2.611 -5.144
H 0.996 0.805 -1.027
H 0.106 -0.640 1.801
H 2.390 -1.040 -0.169
C 0.368 -1.111 4.451
C -1.603 0.692 -1.744
H -1.051 0.487 0.273
O 0.625 0.234 6.259
C 1.956 -1.438 2.507
N -1.986 1.926 -1.530
O -2.571 2.354 -2.719
C -2.537 1.342 -3.611
H 1.390 0.492 5.694
H -0.522 0.419 -5.506
H 2.039 -3.472 3.248
H -0.783 -0.175 -7.156
H 2.634 1.004 1.370
H -0.866 1.567 -6.827
C -1.927 0.260 -3.058
H 0.426 1.377 3.449

Rotational constants (GHz): 0.607, 0.079, 0.075